Bond lengths and angles, computed (isolated molecules, atoms numbered as in the SMILES, hydrogens last)

COC/C=N\Cc1ccccc1:

| bond | length (Å) |
| --- | --- |
| C1-O2 | 1.409 |
| O2-C3 | 1.406 |
| C3-C4 | 1.502 |
| C4=N5 | 1.271 |
| N5-C6 | 1.465 |
| C6-C7 | 1.510 |
| C7:C8 | 1.392 |
| C8:C9 | 1.392 |
| C9:C10 | 1.389 |
| C10:C11 | 1.392 |
| C11:C12 | 1.389 |
| C12:C7 | 1.396 |

| angle | value (degrees) |
| --- | --- |
| C1-O2-C3 | 111.4 |
| O2-C3-C4 | 107.8 |
| C3-C4-N5 | 127.7 |
| C4-N5-C6 | 117.6 |
| N5-C6-C7 | 113.0 |
| C6-C7-C8 | 120.7 |
| C6-C7-C12 | 120.4 |
| C8-C7-C12 | 118.9 |
| C7-C8-C9 | 120.7 |
| C8-C9-C10 | 120.0 |
| C9-C10-C11 | 119.6 |
| C10-C11-C12 | 120.3 |
| C11-C12-C7 | 120.4 |

COC/N=C/CBr:

| bond | length (Å) |
| --- | --- |
| C1-O2 | 1.410 |
| O2-C3 | 1.406 |
| C3-N4 | 1.433 |
| N4=C5 | 1.268 |
| C5-C6 | 1.488 |
| C6-Br7 | 1.950 |

| angle | value (degrees) |
| --- | --- |
| C1-O2-C3 | 111.1 |
| O2-C3-N4 | 113.6 |
| C3-N4-C5 | 118.9 |
| N4-C5-C6 | 119.1 |
| C5-C6-Br7 | 109.2 |

COC/N=C\CC#N:

| bond | length (Å) |
| --- | --- |
| C1-O2 | 1.420 |
| O2-C3 | 1.402 |
| C3-N4 | 1.459 |
| N4=C5 | 1.266 |
| C5-C6 | 1.522 |
| C6-C7 | 1.462 |
| C7#N8 | 1.156 |

| angle | value (degrees) |
| --- | --- |
| C1-O2-C3 | 112.3 |
| O2-C3-N4 | 115.7 |
| C3-N4-C5 | 120.2 |
| N4-C5-C6 | 128.6 |
| C5-C6-C7 | 110.9 |
| C6-C7-N8 | 178.3 |

COC/N=C\CC(C)(C)C:

| bond | length (Å) |
| --- | --- |
| C1-O2 | 1.413 |
| O2-C3 | 1.397 |
| C3-N4 | 1.450 |
| N4=C5 | 1.271 |
| C5-C6 | 1.503 |
| C6-C7 | 1.543 |
| C7-C8 | 1.526 |
| C7-C9 | 1.528 |
| C7-C10 | 1.527 |

| angle | value (degrees) |
| --- | --- |
| C1-O2-C3 | 112.1 |
| O2-C3-N4 | 111.0 |
| C3-N4-C5 | 119.4 |
| N4-C5-C6 | 128.6 |
| C5-C6-C7 | 113.9 |
| C6-C7-C8 | 107.9 |
| C6-C7-C9 | 110.7 |
| C6-C7-C10 | 110.1 |
| C8-C7-C9 | 109.1 |
| C8-C7-C10 | 109.5 |
| C9-C7-C10 | 109.6 |